# Computed bonds broken and formed (gas phase, 298.15 K, bond dissociation enthalpies in kcal/mol, machine-learned potential, ±0.5 kcal/mol)

CCCC(C)CN + S (hydrogen sulfide) -> CS (methanethiol) + CCC(C)CN; broken C-C in CCCC(C)CN 88.9, S-H in S (hydrogen sulfide) 90.9; formed C-S in CS (methanethiol) 74.4, C-H in CCC(C)CN 101.0; ΔH 179.8 - 175.4 = 4.4 kcal/mol